# Computed bond dissociation enthalpies (isolated molecules, 298.15 K, ±0.6 kcal/mol)

## N#Cc1cccc(C=CCC(N)=O)c1

bond: radicals formed; bond dissociation enthalpy (kcal/mol)
C-C: [C]#N + NC(=O)CC=Cc1c[c]ccc1; 133.2
C-C: N#Cc1c[c]ccc1 + [CH]=CCC(N)=O; 117.6
C-C: [CH]=Cc1cccc(C#N)c1 + [CH2]C(N)=O; 97.7
C-C: [CH2]C=Cc1cccc(C#N)c1 + N[C]=O; 68.1
C-N: N#Cc1cccc(C=CC[C]=O)c1 + amino radical ([NH2]); 98.9
C-H: N#Cc1[c]ccc(C=CCC(N)=O)c1 + hydrogen atom ([H]); 115.0
C-H: N#Cc1c[c]cc(C=CCC(N)=O)c1 + hydrogen atom ([H]); 113.4
C-H: N#Cc1cc[c]c(C=CCC(N)=O)c1 + hydrogen atom ([H]); 112.4
C-H: N#Cc1cccc([C]=CCC(N)=O)c1 + hydrogen atom ([H]); 104.8
C-H: N#Cc1cccc(C=[C]CC(N)=O)c1 + hydrogen atom ([H]); 108.1
C-H: N#Cc1cccc(C=C[CH]C(N)=O)c1 + hydrogen atom ([H]); 77.9
N-H: N#Cc1cccc(C=CCC([NH])=O)c1 + hydrogen atom ([H]); 112.2
C-H: N#Cc1[c]c(C=CCC(N)=O)ccc1 + hydrogen atom ([H]); 114.8

## N#Cc1cccc(C=CCCN)c1

C-C: [C]#N + NCCC=Cc1c[c]ccc1; 133.7
C-C: N#Cc1c[c]ccc1 + [CH]=CCCN; 117.6
C-C: [CH]=Cc1cccc(C#N)c1 + [CH2]CN; 102.1
C-C: [CH2]C=Cc1cccc(C#N)c1 + [CH2]N; 64.1
C-N: [CH2]CC=Cc1cccc(C#N)c1 + amino radical ([NH2]); 86.5
C-H: N#Cc1[c]ccc(C=CCCN)c1 + hydrogen atom ([H]); 114.9
C-H: N#Cc1c[c]cc(C=CCCN)c1 + hydrogen atom ([H]); 113.3
C-H: N#Cc1cc[c]c(C=CCCN)c1 + hydrogen atom ([H]); 112.4
C-H: N#Cc1cccc([C]=CCCN)c1 + hydrogen atom ([H]); 104.6
C-H: N#Cc1cccc(C=[C]CCN)c1 + hydrogen atom ([H]); 107.8
C-H: N#Cc1cccc(C=C[CH]CN)c1 + hydrogen atom ([H]); 82.5
C-H: N#Cc1cccc(C=CC[CH]N)c1 + hydrogen atom ([H]); 91.7
N-H: N#Cc1cccc(C=CCC[NH])c1 + hydrogen atom ([H]); 100.0
C-H: N#Cc1[c]c(C=CCCN)ccc1 + hydrogen atom ([H]); 113.7

## N#Cc1cccc(C=CCCl)c1

C-C: [C]#N + ClCC=Cc1c[c]ccc1; 133.4
C-C: N#Cc1c[c]ccc1 + [CH]=CCCl; 117.5
C-C: [CH]=Cc1cccc(C#N)c1 + [CH2]Cl; 99.1
C-Cl: [CH2]C=Cc1cccc(C#N)c1 + chlorine atom ([Cl]); 64.8
C-H: N#Cc1[c]ccc(C=CCCl)c1 + hydrogen atom ([H]); 115.0
C-H: N#Cc1c[c]cc(C=CCCl)c1 + hydrogen atom ([H]); 113.4
C-H: N#Cc1cc[c]c(C=CCCl)c1 + hydrogen atom ([H]); 112.6
C-H: N#Cc1cccc([C]=CCCl)c1 + hydrogen atom ([H]); 104.8
C-H: N#Cc1cccc(C=[C]CCl)c1 + hydrogen atom ([H]); 108.2
C-H: N#Cc1cccc(C=C[CH]Cl)c1 + hydrogen atom ([H]); 79.8
C-H: N#Cc1[c]c(C=CCCl)ccc1 + hydrogen atom ([H]); 114.8

## N#Cc1cccc(C=CCN)c1

C-C: [C]#N + NCC=Cc1c[c]ccc1; 133.8
C-C: N#Cc1c[c]ccc1 + [CH]=CCN; 117.5
C-C: [CH]=Cc1cccc(C#N)c1 + [CH2]N; 93.9
C-N: [CH2]C=Cc1cccc(C#N)c1 + amino radical ([NH2]); 66.7
C-H: N#Cc1[c]ccc(C=CCN)c1 + hydrogen atom ([H]); 114.9
C-H: N#Cc1c[c]cc(C=CCN)c1 + hydrogen atom ([H]); 113.3
C-H: N#Cc1cc[c]c(C=CCN)c1 + hydrogen atom ([H]); 112.6
C-H: N#Cc1cccc([C]=CCN)c1 + hydrogen atom ([H]); 103.7
C-H: N#Cc1cccc(C=[C]CN)c1 + hydrogen atom ([H]); 107.9
C-H: N#Cc1cccc(C=C[CH]N)c1 + hydrogen atom ([H]); 72.7
N-H: N#Cc1cccc(C=CC[NH])c1 + hydrogen atom ([H]); 100.0
C-H: N#Cc1[c]c(C=CCN)ccc1 + hydrogen atom ([H]); 114.7

## N#Cc1cccc(C=CCO)c1

C-C: [C]#N + OCC=Cc1c[c]ccc1; 133.4
C-C: N#Cc1c[c]ccc1 + [CH]=CCO; 117.2
C-C: [CH]=Cc1cccc(C#N)c1 + [CH2]O; 97.7
C-O: [CH2]C=Cc1cccc(C#N)c1 + hydroxyl radical ([OH]); 74.7
C-H: N#Cc1[c]ccc(C=CCO)c1 + hydrogen atom ([H]); 114.9
C-H: N#Cc1c[c]cc(C=CCO)c1 + hydrogen atom ([H]); 113.4
C-H: N#Cc1cc[c]c(C=CCO)c1 + hydrogen atom ([H]); 112.6
C-H: N#Cc1cccc([C]=CCO)c1 + hydrogen atom ([H]); 104.5
C-H: N#Cc1cccc(C=[C]CO)c1 + hydrogen atom ([H]); 109.2
C-H: N#Cc1cccc(C=C[CH]O)c1 + hydrogen atom ([H]); 75.6
O-H: N#Cc1cccc(C=CC[O])c1 + hydrogen atom ([H]); 105.2
C-H: N#Cc1[c]c(C=CCO)ccc1 + hydrogen atom ([H]); 113.8

## N#Cc1cccc(C=CC[N+](=O)[O-])c1

C-C: [C]#N + O=[N+]([O-])CC=Cc1c[c]ccc1; 133.1
C-C: N#Cc1c[c]ccc1 + [CH]=CC[N+](=O)[O-]; 117.4
C-C: [CH]=Cc1cccc(C#N)c1 + [CH2][N+](=O)[O-]; 100.2
C-H: N#Cc1[c]ccc(C=CC[N+](=O)[O-])c1 + hydrogen atom ([H]); 115.0
C-H: N#Cc1c[c]cc(C=CC[N+](=O)[O-])c1 + hydrogen atom ([H]); 113.6
C-H: N#Cc1cc[c]c(C=CC[N+](=O)[O-])c1 + hydrogen atom ([H]); 112.8
C-H: N#Cc1cccc([C]=CC[N+](=O)[O-])c1 + hydrogen atom ([H]); 105.1
C-H: N#Cc1cccc(C=[C]C[N+](=O)[O-])c1 + hydrogen atom ([H]); 110.3
C-H: N#Cc1cccc(C=C[CH][N+](=O)[O-])c1 + hydrogen atom ([H]); 81.9
C-H: N#Cc1[c]c(C=CC[N+](=O)[O-])ccc1 + hydrogen atom ([H]); 114.3
C-N: [CH2]C=Cc1cccc(C#N)c1 + O=[N+][O-]; 41.0

## NC(=O)CC=Cc1cccc(-c2ccccc2)c1

C-N: amino radical ([NH2]) + O=[C]CC=Cc1cccc(-c2ccccc2)c1; 99.2
C-C: N[C]=O + [CH2]C=Cc1cccc(-c2ccccc2)c1; 68.6
C-C: [CH2]C(N)=O + [CH]=Cc1cccc(-c2ccccc2)c1; 99.2
C-C: [CH]=CCC(N)=O + [c]1cccc(-c2ccccc2)c1; 117.5
C-C: NC(=O)CC=Cc1c[c]ccc1 + phenyl radical ([c]1ccccc1); 118.1
N-H: [NH]C(=O)CC=Cc1cccc(-c2ccccc2)c1 + hydrogen atom ([H]); 113.2
C-H: NC(=O)[CH]C=Cc1cccc(-c2ccccc2)c1 + hydrogen atom ([H]); 78.0
C-H: NC(=O)C[C]=Cc1cccc(-c2ccccc2)c1 + hydrogen atom ([H]); 108.1
C-H: NC(=O)CC=[C]c1cccc(-c2ccccc2)c1 + hydrogen atom ([H]); 104.6
C-H: NC(=O)CC=Cc1[c]ccc(-c2ccccc2)c1 + hydrogen atom ([H]); 112.4
C-H: NC(=O)CC=Cc1c[c]cc(-c2ccccc2)c1 + hydrogen atom ([H]); 112.7
C-H: NC(=O)CC=Cc1cc[c]c(-c2ccccc2)c1 + hydrogen atom ([H]); 113.0
C-H: NC(=O)CC=Cc1cccc(-c2[c]cccc2)c1 + hydrogen atom ([H]); 112.7
C-H: NC(=O)CC=Cc1cccc(-c2c[c]ccc2)c1 + hydrogen atom ([H]); 112.7
C-H: NC(=O)CC=Cc1cccc(-c2cc[c]cc2)c1 + hydrogen atom ([H]); 113.0
C-H: NC(=O)CC=Cc1[c]c(-c2ccccc2)ccc1 + hydrogen atom ([H]); 111.1

## NC(=O)CC=Cc1cccc(C(=O)O)c1

C-N: amino radical ([NH2]) + O=[C]CC=Cc1cccc(C(=O)O)c1; 99.0
C-C: N[C]=O + [CH2]C=Cc1cccc(C(=O)O)c1; 68.4
C-C: [CH2]C(N)=O + [CH]=Cc1cccc(C(=O)O)c1; 97.9
C-C: [CH]=CCC(N)=O + O=C(O)c1c[c]ccc1; 117.6
C-C: NC(=O)CC=Cc1c[c]ccc1 + O=[C]O; 106.7
C-O: NC(=O)CC=Cc1cccc([C]=O)c1 + hydroxyl radical ([OH]); 109.7
N-H: [NH]C(=O)CC=Cc1cccc(C(=O)O)c1 + hydrogen atom ([H]); 112.7
C-H: NC(=O)[CH]C=Cc1cccc(C(=O)O)c1 + hydrogen atom ([H]); 79.5
C-H: NC(=O)C[C]=Cc1cccc(C(=O)O)c1 + hydrogen atom ([H]); 108.3
C-H: NC(=O)CC=[C]c1cccc(C(=O)O)c1 + hydrogen atom ([H]); 105.4
C-H: NC(=O)CC=Cc1[c]ccc(C(=O)O)c1 + hydrogen atom ([H]); 113.4
C-H: NC(=O)CC=Cc1c[c]cc(C(=O)O)c1 + hydrogen atom ([H]); 113.3
C-H: NC(=O)CC=Cc1cc[c]c(C(=O)O)c1 + hydrogen atom ([H]); 114.6
O-H: NC(=O)CC=Cc1cccc(C([O])=O)c1 + hydrogen atom ([H]); 109.7
C-H: NC(=O)CC=Cc1[c]c(C(=O)O)ccc1 + hydrogen atom ([H]); 111.1